Heats of reaction, computed (gas phase, 298.15 K, ±1.7 to 4 kJ/mol):

| reaction | type | ΔH (kJ/mol) | ΔG (kJ/mol) |
| --- | --- | --- | --- |
| COC(=O)c1coc(Cl)n1 + O[N+](=O)[O-] → COC(=O)c1nc(Cl)oc1[N+](=O)[O-] + O | nitration of the aromatic ring with nitric acid | -64 | -59 |
| COC(=O)c1coc(Cl)n1 + O → CO + O=C(O)c1coc(Cl)n1 | hydrolysis of the C(=O)-O bond | 21 | 17 |
| COC(=O)c1coc(Cl)n1 + ClCl → O=C(OCCl)c1coc(Cl)n1 + Cl | chlorination of a saturated carbon | -115 | -112 |
| COC(=O)c1coc(Cl)n1 + C → COC=O + Cc1coc(Cl)n1 | exchange of groups with methane | 20 | 12 |
| Nc1ncc(C(F)(F)F)cn1 + ClCl → Nc1ncc(C(F)(F)F)c(Cl)n1 + Cl | chlorination of the aromatic ring | -120 | -118 |
| Nc1ncc(C(F)(F)F)cn1 + C → Cc1cnc(N)nc1 + FC(F)F | exchange of groups with methane | 20 | 12 |
| Nc1ncc(C(F)(F)F)cn1 + O[N+](=O)[O-] → Nc1ncc(C(F)(F)F)c([N+](=O)[O-])n1 + O | nitration of the aromatic ring with nitric acid | -91 | -86 |
| OC1OC1Cl → O=C1OC1Cl + [H][H] | loss of hydrogen from the alcohol | 88 | 51 |
| OC1OC1Cl + O → OC1OC1O + Cl | exchange of chlorine for hydroxyl | -4 | -2 |
| CC=CSC + Br → CCC(Br)SC | addition of hydrogen bromide to the C=C bond | -67 | -19 |
| CC=CSC + ClCl → CC=CSCCl + Cl | chlorination of a saturated carbon | -114 | -110 |
| CC=CSC + BrBr → CSC(Br)C(C)Br | addition of bromine to the C=C bond | -114 | -63 |
| Nc1ccc2cc(O)oc2c1 + ClCl → Nc1cc(Cl)c2cc(O)oc2c1 + Cl | chlorination of the aromatic ring | -124 | -122 |
| Nc1ccc2cc(O)oc2c1 + ClCl → Nc1ccc2cc(O)oc2c1Cl + Cl | chlorination of the aromatic ring | -120 | -118 |
| Nc1ccc2cc(O)oc2c1 + O[N+](=O)[O-] → Nc1cc([N+](=O)[O-])c2cc(O)oc2c1 + O | nitration of the aromatic ring with nitric acid | -131 | -124 |
| Nc1ccc2cc(O)oc2c1 + O[N+](=O)[O-] → Nc1cc2oc(O)cc2cc1[N+](=O)[O-] + O | nitration of the aromatic ring with nitric acid | -134 | -127 |
| CC(=O)OOCc1ccc(N)cc1 + [H][H] → CC(=O)O + Nc1ccc(CO)cc1 | reduction of the peroxide with hydrogen | -306 | -324 |
| CC(=O)OOCc1ccc(N)cc1 + ClCl → CC(=O)OOCc1ccc(N)c(Cl)c1 + Cl | chlorination of the aromatic ring | -127 | -124 |
| CC(=O)OOCc1ccc(N)cc1 + ClCl → CC(=O)OOC(Cl)c1ccc(N)cc1 + Cl | chlorination of a saturated carbon | -129 | -126 |
| CC(=O)OOCc1ccc(N)cc1 + O[N+](=O)[O-] → CC(=O)OOCc1ccc(N)cc1[N+](=O)[O-] + O | nitration of the aromatic ring with nitric acid | -120 | -111 |
| FC(F)n1ncc2ccccc21 + O[N+](=O)[O-] → O=[N+]([O-])c1ccc2cnn(C(F)F)c2c1 + O | nitration of the aromatic ring with nitric acid | -122 | -116 |
| FC(F)n1ncc2ccccc21 + O[N+](=O)[O-] → O=[N+]([O-])c1ccc2c(cnn2C(F)F)c1 + O | nitration of the aromatic ring with nitric acid | -125 | -120 |
| FC(F)n1ncc2ccccc21 + ClCl → FC(F)(Cl)n1ncc2ccccc21 + Cl | chlorination of a saturated carbon | -100 | -95 |
| FC(F)n1ncc2ccccc21 + ClCl → FC(F)n1ncc2cccc(Cl)c21 + Cl | chlorination of the aromatic ring | -105 | -102 |